## Enthalpies of isomers of C6H11NO, computed (isolated molecules, 298.15 K, machine-learned potential, ±0.18 kcal/mol)

isomer        enthalpy above the lowest of these (kcal/mol)
C=COC/C=C\CN  1.7
C=COC/C=C/CN  0.0